Torsional profiles, calculated (isolated molecules, the rest relaxed at each angle, atoms numbered as in the SMILES, hydrogens last, machine-learned potential, ±0.1 kcal/mol)

c1ncc(C2CC2)[nH]1

{"c3_c4_c5_c6_angle_degrees": -150, "torsional_energy_kcal_per_mol": 1.0}
{"c3_c4_c5_c6_angle_degrees": -120, "torsional_energy_kcal_per_mol": 0.2}
{"c3_c4_c5_c6_angle_degrees": -90, "torsional_energy_kcal_per_mol": 0.1}
{"c3_c4_c5_c6_angle_degrees": -60, "torsional_energy_kcal_per_mol": 0.5}
{"c3_c4_c5_c6_angle_degrees": -30, "torsional_energy_kcal_per_mol": 0.0}
{"c3_c4_c5_c6_angle_degrees": 0, "torsional_energy_kcal_per_mol": 0.5}
{"c3_c4_c5_c6_angle_degrees": 30, "torsional_energy_kcal_per_mol": 0.0}
{"c3_c4_c5_c6_angle_degrees": 60, "torsional_energy_kcal_per_mol": 0.5}
{"c3_c4_c5_c6_angle_degrees": 90, "torsional_energy_kcal_per_mol": 0.1}
{"c3_c4_c5_c6_angle_degrees": 120, "torsional_energy_kcal_per_mol": 0.2}
{"c3_c4_c5_c6_angle_degrees": 150, "torsional_energy_kcal_per_mol": 1.0}
{"c3_c4_c5_c6_angle_degrees": 180, "torsional_energy_kcal_per_mol": 1.5}

CC#CCNC(C)=O

{"c3_c4_n5_c6_angle_degrees": -150, "torsional_energy_kcal_per_mol": 0.2}
{"c3_c4_n5_c6_angle_degrees": -120, "torsional_energy_kcal_per_mol": 0.3}
{"c3_c4_n5_c6_angle_degrees": -90, "torsional_energy_kcal_per_mol": 0.6}
{"c3_c4_n5_c6_angle_degrees": -60, "torsional_energy_kcal_per_mol": 1.7}
{"c3_c4_n5_c6_angle_degrees": -30, "torsional_energy_kcal_per_mol": 5.1}
{"c3_c4_n5_c6_angle_degrees": 0, "torsional_energy_kcal_per_mol": 8.1}
{"c3_c4_n5_c6_angle_degrees": 30, "torsional_energy_kcal_per_mol": 5.1}
{"c3_c4_n5_c6_angle_degrees": 60, "torsional_energy_kcal_per_mol": 1.7}
{"c3_c4_n5_c6_angle_degrees": 90, "torsional_energy_kcal_per_mol": 0.6}
{"c3_c4_n5_c6_angle_degrees": 120, "torsional_energy_kcal_per_mol": 0.3}
{"c3_c4_n5_c6_angle_degrees": 150, "torsional_energy_kcal_per_mol": 0.2}
{"c3_c4_n5_c6_angle_degrees": 180, "torsional_energy_kcal_per_mol": 0.0}

C[C@@H](N=O)C(F)(F)F

{"c1_c2_n3_o4_angle_degrees": -150, "torsional_energy_kcal_per_mol": 1.3}
{"c1_c2_n3_o4_angle_degrees": -120, "torsional_energy_kcal_per_mol": 0.3}
{"c1_c2_n3_o4_angle_degrees": -90, "torsional_energy_kcal_per_mol": 0.0}
{"c1_c2_n3_o4_angle_degrees": -60, "torsional_energy_kcal_per_mol": 0.4}
{"c1_c2_n3_o4_angle_degrees": -30, "torsional_energy_kcal_per_mol": 0.4}
{"c1_c2_n3_o4_angle_degrees": 0, "torsional_energy_kcal_per_mol": 0.4}
{"c1_c2_n3_o4_angle_degrees": 30, "torsional_energy_kcal_per_mol": 1.5}
{"c1_c2_n3_o4_angle_degrees": 60, "torsional_energy_kcal_per_mol": 2.3}
{"c1_c2_n3_o4_angle_degrees": 90, "torsional_energy_kcal_per_mol": 2.0}
{"c1_c2_n3_o4_angle_degrees": 120, "torsional_energy_kcal_per_mol": 1.7}
{"c1_c2_n3_o4_angle_degrees": 150, "torsional_energy_kcal_per_mol": 2.5}
{"c1_c2_n3_o4_angle_degrees": 180, "torsional_energy_kcal_per_mol": 2.9}

CC(=O)Oc1cc[nH]c(=O)c1

{"c1_c2_o4_c5_angle_degrees": -150, "torsional_energy_kcal_per_mol": 1.2}
{"c1_c2_o4_c5_angle_degrees": -120, "torsional_energy_kcal_per_mol": 4.2}
{"c1_c2_o4_c5_angle_degrees": -90, "torsional_energy_kcal_per_mol": 5.4}
{"c1_c2_o4_c5_angle_degrees": -60, "torsional_energy_kcal_per_mol": 4.9}
{"c1_c2_o4_c5_angle_degrees": -30, "torsional_energy_kcal_per_mol": 4.2}
{"c1_c2_o4_c5_angle_degrees": 0, "torsional_energy_kcal_per_mol": 3.8}
{"c1_c2_o4_c5_angle_degrees": 30, "torsional_energy_kcal_per_mol": 4.2}
{"c1_c2_o4_c5_angle_degrees": 60, "torsional_energy_kcal_per_mol": 4.9}
{"c1_c2_o4_c5_angle_degrees": 90, "torsional_energy_kcal_per_mol": 5.4}
{"c1_c2_o4_c5_angle_degrees": 120, "torsional_energy_kcal_per_mol": 4.2}
{"c1_c2_o4_c5_angle_degrees": 150, "torsional_energy_kcal_per_mol": 1.2}
{"c1_c2_o4_c5_angle_degrees": 180, "torsional_energy_kcal_per_mol": 0.0}